Calculated vibrations (isolated molecules, harmonic)

**c1onnc1CC[C@H]1CCC[C@H]2CCC[C@@H]2CC1, C15H24N2O**

Vibrational wavenumbers, cm⁻¹: 26, 37, 38, 62, 75, 109, 144, 178, 209, 226, 249, 274, 290, 316, 338, 359, 381, 436, 451, 502, 518, 551, 583, 628, 629, 641, 666, 709, 720, 772, 781, 787, 832, 847, 861, 895, 918, 935, 950, 966, 969, 978, 993, 1001, 1012, 1031, 1037, 1062, 1072, 1087, 1110, 1124, 1129, 1136, 1145, 1150, 1165, 1186, 1202, 1223, 1237, 1246, 1255, 1259, 1268, 1287, 1290, 1306, 1318, 1327, 1328, 1334, 1337, 1345, 1349, 1369, 1379, 1381, 1389, 1401, 1406, 1408, 1411, 1419, 1440, 1478, 1485, 1491, 1492, 1496, 1498, 1500, 1513, 1519, 1521, 1640, 2971, 2991, 2998, 3014, 3019, 3024, 3028, 3031, 3032, 3033, 3034, 3050, 3052, 3058, 3062, 3064, 3072, 3076, 3079, 3082, 3090, 3098, 3110, 3288
Zero-point energy: 10.240 eV
Entropy at 298.15 K (vibrations below 60 cm^-1 counted as 60): 542.0 J/(mol K)
Rotational constants (GHz): 1.074, 0.178, 0.169

**c1onnc1CC[C@H]1CCC[C@@H]2CCC[C@H]2CC1, C15H24N2O**

Vibrational wavenumbers, cm⁻¹: 19, 29, 52, 68, 88, 112, 146, 197, 219, 242, 248, 278, 308, 326, 336, 363, 375, 410, 463, 492, 501, 535, 553, 618, 628, 640, 662, 713, 727, 756, 819, 835, 857, 857, 869, 885, 908, 928, 939, 965, 972, 982, 988, 994, 1011, 1033, 1048, 1058, 1078, 1087, 1088, 1118, 1126, 1137, 1142, 1154, 1156, 1187, 1203, 1212, 1232, 1254, 1258, 1262, 1268, 1276, 1292, 1303, 1320, 1326, 1330, 1337, 1344, 1348, 1349, 1358, 1374, 1382, 1386, 1391, 1394, 1400, 1409, 1419, 1440, 1483, 1486, 1486, 1489, 1494, 1496, 1497, 1499, 1515, 1519, 1638, 2986, 3006, 3006, 3010, 3019, 3025, 3027, 3028, 3034, 3037, 3042, 3044, 3048, 3049, 3054, 3062, 3069, 3079, 3082, 3086, 3088, 3094, 3105, 3287
Zero-point energy: 10.239 eV
Entropy at 298.15 K (vibrations below 60 cm^-1 counted as 60): 537.0 J/(mol K)
Rotational constants (GHz): 0.573, 0.301, 0.244

**c1onnc1CC[C@H]1CCC[C@@H]2CCC[C@@H]2CC1, C15H24N2O**

Vibrational wavenumbers, cm⁻¹: 25, 31, 41, 76, 112, 124, 156, 169, 196, 219, 242, 271, 297, 323, 350, 361, 386, 413, 474, 515, 550, 574, 618, 629, 636, 645, 663, 721, 750, 789, 790, 827, 839, 849, 862, 873, 894, 901, 915, 956, 965, 977, 985, 999, 1011, 1019, 1039, 1045, 1064, 1078, 1092, 1108, 1122, 1139, 1144, 1147, 1157, 1189, 1200, 1216, 1227, 1236, 1250, 1258, 1268, 1272, 1296, 1298, 1321, 1328, 1334, 1340, 1343, 1350, 1358, 1365, 1373, 1379, 1381, 1401, 1403, 1412, 1416, 1422, 1436, 1483, 1487, 1488, 1493, 1495, 1497, 1501, 1506, 1520, 1528, 1634, 2996, 3013, 3016, 3018, 3022, 3028, 3032, 3033, 3039, 3044, 3046, 3056, 3058, 3060, 3060, 3068, 3081, 3082, 3084, 3092, 3107, 3111, 3112, 3289
Zero-point energy: 10.254 eV
Entropy at 298.15 K (vibrations below 60 cm^-1 counted as 60): 535.0 J/(mol K)
Rotational constants (GHz): 1.053, 0.187, 0.176